Calculated heats of reaction (isolated molecules, 298.15 K, ±2 kJ/mol):

| reaction | type | heat of reaction (kJ/mol) | Gibbs energy of reaction (kJ/mol) | log10 K |
| --- | --- | --- | --- | --- |
| N#CCC(=O)CF + [H][H] (hydrogen) = N#CCC(O)CF | hydrogenation of the C=O bond | -86.0 | -46.5 | 8.1 |
| N#CCC(=O)CF + C (methane) = CC(=O)CC#N + CF (fluoromethane) | exchange of groups with methane | 3.1 | -1.7 | 0.3 |
| N#CCC(=O)CF + NO (hydroxylamine) = N#CCC(CF)=NO + O (water) | oxime formation | -52.2 | -44.2 | 7.7 |
| N#CCC(=O)CF + C#N (hydrogen cyanide) = N#CCC(O)(C#N)CF | addition of hydrogen cyanide to the carbonyl group | -49.5 | -0.1 | 0.0 |